Conformers (calculated, isolated molecules, atoms numbered as in the SMILES, hydrogens last, ±0.4 kJ/mol)

C#C[C@H]1N[C@H]2CC[C@H](C=O)N[C@]23C[C@H](CN)[C@@H]13

conformer: shape, ΔE (kJ/mol)
1: C7-C8-C9-O10 9°; C13-C14-C15-N16 69°; C14-C15-N16-H34 -57°; N4 on C5 axial; C9 on C8 axial; C13 on C12 axial; C17 on C12 equatorial, 0.0
2: C7-C8-C9-O10 9°; C13-C14-C15-N16 -57°; C14-C15-N16-H34 163°; N4 on C5 axial; C9 on C8 axial; C13 on C12 axial; C17 on C12 equatorial, 0.3
3: C7-C8-C9-O10 8°; C13-C14-C15-N16 70°; C14-C15-N16-H34 179°; N4 on C5 axial; C9 on C8 axial; C13 on C12 axial; C17 on C12 equatorial, 1.3
4: C7-C8-C9-O10 14°; C13-C14-C15-N16 -162°; C14-C15-N16-H34 -59°, 9.3
5: C7-C8-C9-O10 14°; C13-C14-C15-N16 69°; C14-C15-N16-H34 -57°, 10.4

C#C[C@H]1N[C@H]2CC[C@H](C=O)N[C@@]23C[C@H](CN)[C@H]13

1: C7-C8-C9-O10 9°; C13-C14-C15-N16 -170°; C14-C15-N16-H34 60°; N4 on C5 equatorial; C9 on C8 equatorial; C13 on C12 axial; C17 on C12 equatorial, 0.0
2: C7-C8-C9-O10 9°; C13-C14-C15-N16 -162°; C14-C15-N16-H34 -180°; N4 on C5 equatorial; C9 on C8 equatorial; C13 on C12 axial; C17 on C12 equatorial, 1.2
3: C7-C8-C9-O10 7°; C13-C14-C15-N16 -173°; C14-C15-N16-H34 179°; N4 on C5 equatorial; C9 on C8 equatorial; C13 on C12 axial; C17 on C12 equatorial, 1.6
4: C7-C8-C9-O10 -112°; C13-C14-C15-N16 -174°; C14-C15-N16-H34 179°; N4 on C5 equatorial; C9 on C8 equatorial; C13 on C12 axial; C17 on C12 equatorial, 2.3
5: C7-C8-C9-O10 -127°; C13-C14-C15-N16 -173°; C14-C15-N16-H34 179°; hydrogen bond N11-H···O10 2.18 Å, 2.3

C#C[C@H]1N[C@H]2CC[C@H](C=O)N[C@@]23C[C@H](CN)[C@@H]13

1: C7-C8-C9-O10 -139°; C13-C14-C15-N16 -55°; C14-C15-N16-H34 -83°; N4 on C5 equatorial; C9 on C8 equatorial; C13 on C12 axial; C17 on C12 equatorial, 0.0
2: C7-C8-C9-O10 -140°; C13-C14-C15-N16 -168°; C14-C15-N16-H34 -61°; N4 on C5 equatorial; C9 on C8 equatorial; C13 on C12 axial; C17 on C12 equatorial, 4.2
3: C7-C8-C9-O10 -140°; C13-C14-C15-N16 70°; C14-C15-N16-H34 -57°; N4 on C5 equatorial; C9 on C8 equatorial; C13 on C12 axial; C17 on C12 equatorial, 5.1
4: C7-C8-C9-O10 11°; C13-C14-C15-N16 -172°; C14-C15-N16-H34 -55°; N4 on C5 equatorial; C9 on C8 equatorial; C13 on C12 axial; C17 on C12 equatorial, 6.5
5: C7-C8-C9-O10 -109°; C13-C14-C15-N16 -66°; C14-C15-N16-H34 47°; N4 on C5 equatorial; C9 on C8 equatorial; C13 on C12 axial; C17 on C12 equatorial, 7.4

C#C[C@H]1N[C@H]2CC[C@@H](C=O)N[C@]23C[C@@H](CN)[C@H]13

1: C7-C8-C9-O10 135°; C13-C14-C15-N16 -70°; C14-C15-N16-H34 64°; N4 on C5 axial; C9 on C8 equatorial; C13 on C12 axial; C17 on C12 equatorial, 0.0
2: C7-C8-C9-O10 135°; C13-C14-C15-N16 -67°; C14-C15-N16-H34 -66°; N4 on C5 axial; C9 on C8 equatorial; C13 on C12 axial; C17 on C12 equatorial, 0.5
3: C7-C8-C9-O10 136°; C13-C14-C15-N16 54°; C14-C15-N16-H34 -59°; N4 on C5 axial; C9 on C8 equatorial; C13 on C12 axial; C17 on C12 equatorial, 2.9
4: C7-C8-C9-O10 -101°; C13-C14-C15-N16 169°; C14-C15-N16-H34 -57°; N4 on C5 axial; C9 on C8 equatorial; C13 on C12 axial; C17 on C12 equatorial, 3.5
5: C7-C8-C9-O10 -101°; C13-C14-C15-N16 48°; C14-C15-N16-H34 158°; N4 on C5 axial; C9 on C8 equatorial; C13 on C12 axial; C17 on C12 equatorial, 5.1

C#C[C@H]1N[C@H]2CC[C@@H](P(C)C)N(CC)[C@H]2CO1

1: C7-C8-P9-C10 57°; C8-N12-C13-C14 -59°, 0.0
2: C7-C8-P9-C10 -64°; C8-N12-C13-C14 -68°, 7.9
3: C7-C8-P9-C10 -69°; C8-N12-C13-C14 152°, 10.5
4: C7-C8-P9-C10 -67°; C8-N12-C13-C14 -71°, 14.6
5: C7-C8-P9-C10 -161°; C8-N12-C13-C14 75°, 15.7

C#C[C@H]1N[C@H]2CC[C@@H](P(C)C)N(CC)[C@@H]2CO1

1: C7-C8-P9-C10 -65°; C8-N12-C13-C14 67°; C2 on C3 equatorial; C6 on C5 equatorial; N12 on C15 equatorial; N4 on C5 equatorial; P9 on C8 axial; C13 on N12 axial; C16 on C15 equatorial, 0.0
2: C7-C8-P9-C10 -64°; C8-N12-C13-C14 -68°; C2 on C3 equatorial; C6 on C5 equatorial; N12 on C15 equatorial; N4 on C5 equatorial; P9 on C8 axial; C13 on N12 axial; C16 on C15 equatorial, 4.7
3: C7-C8-P9-C10 -167°; C8-N12-C13-C14 -163°, 14.8
4: C7-C8-P9-C10 -166°; C8-N12-C13-C14 -67°; C2 on C3 equatorial; C6 on C5 equatorial; N12 on C15 equatorial; N4 on C5 equatorial; P9 on C8 axial; C13 on N12 axial; C16 on C15 equatorial, 15.8
5: C7-C8-P9-C10 23°; C8-N12-C13-C14 75°; C2 on C3 equatorial; C6 on C5 equatorial; N12 on C15 equatorial; N4 on C5 equatorial; P9 on C8 axial; C13 on N12 axial; C16 on C15 equatorial, 16.6